Reaction thermochemistry (calculated, gas phase, 298.15 K, machine-learned potential, ±0.6 kcal/mol)

| reaction | type | reaction enthalpy (kcal/mol) |
| --- | --- | --- |
| CC(CN)N=O + methane, C = CC(C)N=O + methylamine, CN | exchange of groups with methane | 4.6 |
| CC(CN)N=O + chlorine, ClCl = NCC(CCl)N=O + hydrogen chloride, Cl | chlorination of a saturated carbon | -26.3 |
| CC(CN)N=O + methane, C = ethane, CC + NCCN=O | exchange of groups with methane | 5.9 |
| CC(CN)N=O + chlorine, ClCl = CC(N=O)C(N)Cl + hydrogen chloride, Cl | chlorination of a saturated carbon | -34.1 |
| Fc1c[nH]nn1 + chlorine, ClCl = Fc1nn[nH]c1Cl + hydrogen chloride, Cl | chlorination of the aromatic ring | -22.8 |
| Fc1c[nH]nn1 + nitric acid, O[N+](=O)[O-] = O=[N+]([O-])c1[nH]nnc1F + water, O | nitration of the aromatic ring with nitric acid | -20.0 |
| COC(=N)CS(C)=O + chlorine, ClCl = CS(=O)CC(=N)OCCl + hydrogen chloride, Cl | chlorination of a saturated carbon | -27.5 |
| COC(=N)CS(C)=O + chlorine, ClCl = COC(=N)CS(=O)CCl + hydrogen chloride, Cl | chlorination of a saturated carbon | -23.7 |
| COC(=N)CS(C)=O + methane, C = CCS(C)=O + COC=N | exchange of groups with methane | 6.9 |
| COC(=N)CS(C)=O + methane, C = COC(C)=N + dimethyl sulfoxide, CS(C)=O | exchange of groups with methane | 1.8 |
| COC(=N)CS(C)=O + hydrogen, [H][H] = COC(N)CS(C)=O | hydrogenation of the C=N bond | -12.9 |
| C#CC1CC(=O)OC1=O + methane, C = acetylene, C#C + CC1CC(=O)OC1=O | exchange of groups with methane | 1.9 |
| C#CC1CC(=O)OC1=O + chlorine, ClCl = C#CC1C(=O)OC(=O)C1Cl + hydrogen chloride, Cl | chlorination of a saturated carbon | -23.1 |
| C#CC1CC(=O)OC1=O + hydrogen, [H][H] = C=CC1CC(=O)OC1=O | hydrogenation of the C#C bond to C=C | -43.6 |
| C#CC1CC(=O)OC1=O + chlorine, ClCl = C#CC1(Cl)CC(=O)OC1=O + hydrogen chloride, Cl | chlorination of a saturated carbon | -23.2 |